Tautomeric equilibria (calculated, gas phase, 298.15 K, ±2 kJ/mol)

| tautomer A | tautomer B | ΔH (A to B) (kJ/mol) | ΔG (A to B) (kJ/mol) | B at equilibrium (%) |
| --- | --- | --- | --- | --- |
| CS(=O)(=O)CN=C(O)OCCl | CS(=O)(=O)CNC(=O)OCCl | -64 | -69 | >99 |
| CS(=O)(=O)CN=C(O)OCO | CS(=O)(=O)CNC(=O)OCO | -82 | -83 | >99 |
| CS(=O)(=O)CN=C(O)OCS | CS(=O)(=O)CNC(=O)OCS | -76 | -79 | >99 |
| CS(=O)(=O)CN=C(O)OCc1ccccc1 | CS(=O)(=O)CNC(=O)OCc1ccccc1 | -67 | -70 | >99 |